Enthalpies of isomers (calculated, isolated molecules, 298.15 K):

C11H12O3 (±0.2 kcal/mol)

| isomer | relative enthalpy (kcal/mol) |
| --- | --- |
| COc1ccc(/C(O)=C/C(C)=O)cc1 | 0.0 |
| COc1ccc(/C(O)=C\C(C)=O)cc1 | 13.7 |

C6H10O2 (±0.18 kcal/mol)

| isomer | relative enthalpy (kcal/mol) |
| --- | --- |
| O/C=C(\O)CC1CC1 | 0.0 |
| O/C=C(/O)CC1CC1 | 4.7 |

C14H15F3O3 (±0.3 kcal/mol)

| isomer | relative enthalpy (kcal/mol) |
| --- | --- |
| C[C@@H]([C@H]1C[C@H](C(=O)Oc2ccccc2)CO1)C(F)(F)F | 0.0 |
| C[C@@H]([C@@H]1C[C@@H](C(=O)Oc2ccccc2)CO1)C(F)(F)F | 0.3 |
| C[C@@H]([C@H]1C[C@@H](C(=O)Oc2ccccc2)CO1)C(F)(F)F | 0.3 |
| C[C@@H]([C@@H]1C[C@H](C(=O)Oc2ccccc2)CO1)C(F)(F)F | 0.9 |

C10H11NO2 (±0.6 kcal/mol)

| isomer | relative enthalpy (kcal/mol) |
| --- | --- |
| CO[C@@](C)(O)c1ccc(C#N)cc1 | 0.0 |
| CO[C@@](O)(CC#N)c1ccccc1 | 2.2 |
| C#CCCC(O)(O)c1ccncc1 | 30.0 |
| CC#CC(O)(O)Cc1ccncc1 | 30.2 |

C13H13NO3 (±0.3 kcal/mol)

| isomer | relative enthalpy (kcal/mol) |
| --- | --- |
| COC[C@@H]1C(=O)OC[C@@H]1c1ccc(C#N)cc1 | 0.0 |
| COC[C@@H]1C(=O)OC[C@H]1c1ccc(C#N)cc1 | 0.1 |

C9H13N5O2 (±0.3 kcal/mol)

| isomer | relative enthalpy (kcal/mol) |
| --- | --- |
| O[C@@]12N[C@@H](/C=C/c3nn[nH]n3)C[C@@H]1CCO2 | 0.0 |
| O[C@@]12N[C@@H](/C=C\c3nn[nH]n3)C[C@@H]1CCO2 | 0.8 |
| O[C@@]12N[C@H](/C=C/c3nn[nH]n3)C[C@@H]1CCO2 | 1.3 |
| O[C@@]12N[C@@H](/C=C/c3nn[nH]n3)C[C@H]1CCO2 | 14.6 |